**Calculated enthalpies of isomers (gas phase, 298.15 K)**

**C19H29N3O2 (±1.4 kJ/mol)**

| isomer | enthalpy above the lowest of these (kJ/mol) |
| --- | --- |
| C=C(O)[C@H]1[C@H](N)[C@@H](C(=O)Nc2ccc(CC)cc2)[C@H](C)[C@@]1(C)NC | 0 |
| C=C(O)[C@H]1[C@@H](N)[C@H](C(=O)Nc2ccc(CC)cc2)[C@H](C)[C@@]1(C)NC | 9 |
| C=C(O)[C@H]1[C@H](N)[C@H](C(=O)Nc2ccc(CC)cc2)[C@@H](C)[C@]1(C)NC | 11 |
| C=C(O)[C@H]1[C@H](N)[C@H](C(=O)Nc2ccc(CC)cc2)[C@H](C)[C@@]1(C)NC | 17 |

**C4H8N2O (±0.7 kJ/mol)**

| isomer | enthalpy above the lowest of these (kJ/mol) |
| --- | --- |
| NC1(/C=N/O)CC1 | 0 |
| NC1(/C=N\O)CC1 | 11 |

**C11H14ClNO (±3 kJ/mol)**

| isomer | enthalpy above the lowest of these (kJ/mol) |
| --- | --- |
| CN(CCl)C(=O)CCc1ccccc1 | 0 |
| CCC(=O)N(C)Cc1ccc(Cl)cc1 | 2 |
| CN(Cc1ccccc1)C(=O)CCCl | 5 |
| CN(C)CC(=O)Cc1ccc(Cl)cc1 | 80 |
| CN(/C=C/c1ccc(Cl)cc1)CCO | 115 |
| COc1ccc(CN(C)/C=C/Cl)cc1 | 165 |

**C6H8ClNO3 (±0.9 kJ/mol)**

| isomer | enthalpy above the lowest of these (kJ/mol) |
| --- | --- |
| CC(=O)N[C@H]1C[C@@H](Cl)C(=O)O1 | 0 |
| CC(=O)N[C@H]1C[C@H](Cl)C(=O)O1 | 1 |

**C9H11NO2 (±2 kJ/mol)**

| isomer | enthalpy above the lowest of these (kJ/mol) |
| --- | --- |
| CC(=O)Nc1ccc(CO)cc1 | 0 |
| CC(=O)Cc1ccc(C(C)=O)[nH]1 | 15 |
| COc1ccc(NC(C)=O)cc1 | 29 |
| O=C(O)c1ccc(C2CCC2)[nH]1 | 41 |
| C=C(C)c1ccc(C(=O)OC)[nH]1 | 44 |
| C=C(C)c1ccc(OC(C)=O)[nH]1 | 63 |
| O=C(O)Cc1ccc(C2CC2)[nH]1 | 65 |
| COC(=O)c1ccc(C2CC2)[nH]1 | 93 |
| NC(=O)c1ccc(C2CCC2)o1 | 94 |
| CC(=O)Oc1ccc(C2CC2)[nH]1 | 116 |
| CC(=O)Nc1ccc(C2CC2)o1 | 126 |
| CC(=O)Cc1ccc([C@H]2CO2)[nH]1 | 160 |

**C9H14O2 (±0.9 kJ/mol)**

| isomer | enthalpy above the lowest of these (kJ/mol) |
| --- | --- |
| O[C@H](/C=C/[C@@H]1CO1)C1CCC1 | 0 |
| O[C@H](/C=C/[C@H]1CO1)C1CCC1 | 0 |
| O[C@H](/C=C\[C@H]1CO1)C1CCC1 | 5 |
| O[C@H](/C=C\[C@@H]1CO1)C1CCC1 | 10 |